## Computed enthalpies of homolysis of O=CC1C=COC1 (isolated molecules, 298.15 K, from a machine-learned potential, ±0.4 kcal/mol)

bond  radicals formed       enthalpy of homolysis (kcal/mol)
C-H   O=CC1[C]=COC1 + [H]   119.3
C-H   O=CC1C=[C]OC1 + [H]   116.3
C-H   O=CC1[CH]OC=C1 + [H]  95.2
C-H   O=[C]C1C=COC1 + [H]   89.5
C-H   O=C[C]1C=COC1 + [H]   72.6
C-C   [CH]=O + [CH]1C=COC1  65.4